Distorted molecules: calculated positions (Å), relaxed positions (Å), forces (eV/Å, ±0.009) and work on the way back, half of force times distance (eV); atoms in the order of the SMILES, hydrogens last

C#CC[C@H](Br)CC(=C)C

atom x y z x0 y0 z0 Fx Fy Fz work
C1 -3.090 1.714 -0.622 -3.101 1.716 -0.686 0.091 -0.278 -0.177 0.005
C2 -2.681 0.590 -0.539 -2.689 0.593 -0.535 0.275 -0.831 0.298 -0.002
C3 -2.143 -0.777 -0.395 -2.155 -0.758 -0.367 -1.032 0.540 1.621 0.034
C4 -0.639 -0.731 -0.475 -0.631 -0.766 -0.467 0.481 -1.079 -0.302 0.020
Br5 -0.040 -2.641 -0.446 -0.040 -2.630 -0.418 -0.035 0.396 0.013 0.002
C6 0.020 0.016 0.656 0.038 0.023 0.645 0.726 1.156 -0.901 0.016
C7 1.528 0.073 0.583 1.538 0.065 0.575 -0.834 0.685 -2.720 0.004
C8 2.276 -0.286 1.567 2.287 -0.304 1.613 1.044 -1.488 4.149 0.115
C9 2.189 0.551 -0.706 2.139 0.555 -0.709 -4.845 -0.077 -0.955 0.122
H10 -3.467 2.659 -0.832 -3.477 2.701 -0.814 -0.346 0.932 -0.032 0.021
H11 -2.607 -1.376 -1.169 -2.572 -1.412 -1.132 0.205 -0.361 -0.038 0.009
H12 -2.458 -1.183 0.635 -2.454 -1.160 0.602 0.433 0.449 -1.555 0.032
H13 -0.295 -0.400 -1.453 -0.324 -0.408 -1.445 -0.117 0.115 0.111 0.002
H14 -0.254 -0.403 1.592 -0.282 -0.377 1.609 -0.432 -0.361 0.862 0.009
H15 -0.349 1.063 0.602 -0.353 1.044 0.567 -0.005 -0.499 0.081 0.003
H16 3.365 -0.273 1.586 3.366 -0.253 1.573 -0.258 0.152 -0.335 0.004
H17 1.828 -0.663 2.540 1.838 -0.669 2.528 0.475 0.474 -1.296 0.009
H18 1.704 1.530 -1.001 1.711 1.517 -0.998 0.638 -0.880 0.176 0.008
H19 3.185 0.675 -0.587 3.216 0.669 -0.617 3.062 0.291 0.257 0.043
H20 1.947 -0.169 -1.539 1.944 -0.145 -1.524 0.476 0.667 0.745 0.013

Sum of the work: 0.467 eV. Energy above the relaxed shape: 0.467 eV

C=C(C)C1=C[C@H]1OC(C)=O

atom x y z x0 y0 z0 Fx Fy Fz work
C1 -1.947 0.887 0.232 -1.952 0.904 0.221 -0.339 2.087 -1.936 0.029
C2 -1.183 1.052 -0.899 -1.200 1.046 -0.878 -1.059 -0.582 2.045 0.032
C3 -1.344 2.199 -1.839 -1.329 2.188 -1.842 2.811 -1.241 -1.308 0.030
C4 -0.185 0.053 -1.166 -0.194 0.053 -1.177 -0.375 -0.329 0.443 -0.001
C5 0.748 -0.421 -1.922 0.770 -0.408 -1.935 1.349 -0.035 -0.860 0.020
C6 0.496 -1.220 -0.740 0.447 -1.198 -0.739 -1.305 -0.344 0.672 0.029
O7 1.423 -1.124 0.385 1.406 -1.146 0.336 0.719 0.125 -2.669 0.058
C8 0.925 -1.372 1.553 0.898 -1.371 1.559 -0.134 -0.002 1.396 0.006
C9 1.953 -1.305 2.613 1.967 -1.301 2.609 2.000 0.813 -1.231 0.018
O10 -0.231 -1.592 1.765 -0.268 -1.590 1.772 -1.412 -0.367 0.196 0.026
H11 -1.827 0.077 0.889 -1.809 0.060 0.881 0.255 -0.942 0.642 0.008
H12 -2.753 1.633 0.443 -2.711 1.636 0.466 0.836 -0.738 -0.110 0.015
H13 -1.603 1.785 -2.839 -1.583 1.821 -2.837 0.104 0.547 0.536 0.011
H14 -2.069 2.849 -1.486 -2.100 2.884 -1.520 -1.343 1.325 0.460 0.036
H15 -0.330 2.726 -1.934 -0.385 2.725 -1.928 -1.483 -0.546 0.011 0.041
H16 1.386 -0.310 -2.776 1.397 -0.327 -2.802 0.041 -0.029 -0.141 0.002
H17 -0.029 -2.212 -0.770 -0.049 -2.159 -0.761 0.711 1.050 0.218 0.022
H18 2.823 -1.914 2.346 2.814 -1.921 2.326 -0.158 0.124 -0.091 0.001
H19 2.330 -0.275 2.710 2.322 -0.274 2.686 -0.207 -0.311 -0.088 0.002
H20 1.609 -1.629 3.529 1.561 -1.621 3.562 -1.010 -0.605 1.814 0.052

Sum of the work: 0.438 eV. Energy above the relaxed shape: 0.436 eV

Fc1ccc(C2=NOCC2)cc1

atom x y z x0 y0 z0 Fx Fy Fz work
F1 -3.214 0.240 -3.124 -3.234 0.238 -3.119 -0.894 -0.212 -0.460 0.008
C2 -2.246 0.167 -2.239 -2.222 0.201 -2.238 2.811 2.138 -0.287 0.070
C3 -2.357 -0.575 -1.092 -2.351 -0.578 -1.105 -2.017 -0.844 -0.871 0.001
C4 -1.329 -0.634 -0.228 -1.296 -0.604 -0.199 3.059 0.867 1.831 0.090
C5 -0.128 0.154 -0.443 -0.134 0.133 -0.429 -1.052 -2.106 1.500 0.036
C6 0.991 0.081 0.498 0.971 0.080 0.528 -0.099 -0.244 1.120 0.018
N7 2.128 0.639 0.276 2.101 0.633 0.274 -0.505 -0.127 -0.471 0.008
O8 2.998 0.406 1.307 2.984 0.404 1.328 0.056 -0.170 1.142 0.012
C9 2.235 -0.096 2.484 2.230 -0.102 2.449 0.346 -1.154 -1.799 0.034
C10 0.969 -0.654 1.854 0.955 -0.658 1.840 0.644 0.463 -1.022 0.002
C11 -0.017 0.890 -1.573 -0.042 0.912 -1.590 -0.025 1.780 -1.899 0.036
C12 -1.073 0.965 -2.485 -1.086 0.950 -2.498 -1.347 -1.137 -0.403 0.020
H13 -3.269 -1.148 -0.931 -3.254 -1.146 -0.943 0.216 0.120 0.010 0.002
H14 -1.380 -1.234 0.691 -1.383 -1.212 0.691 -0.110 0.264 -0.553 0.003
H15 2.853 -0.886 2.936 2.850 -0.838 2.953 -0.199 0.706 0.077 0.018
H16 2.005 0.738 3.096 2.019 0.730 3.122 0.123 0.668 0.809 0.009
H17 1.014 -1.714 1.697 0.995 -1.735 1.664 0.141 -0.637 -0.192 0.009
H18 0.093 -0.471 2.424 0.072 -0.438 2.436 -0.795 0.405 0.481 0.018
H19 0.879 1.501 -1.749 0.857 1.485 -1.765 -0.399 -0.430 0.112 0.007
H20 -1.029 1.533 -3.435 -1.033 1.547 -3.396 0.049 -0.350 0.875 0.015

Sum of the work: 0.413 eV. Energy above the relaxed shape: 0.413 eV

COc1ccc([C@H]2O[C@H]2CC(C)=O)cc1

atom x y z x0 y0 z0 Fx Fy Fz work
C1 0.606 -1.171 4.316 0.588 -1.200 4.303 -1.869 -1.143 0.153 0.032
O2 -0.390 -0.419 3.612 -0.380 -0.429 3.620 0.714 -0.009 -0.054 0.003
C3 -0.008 0.082 2.389 -0.013 0.095 2.420 0.469 0.115 0.340 0.005
C4 1.272 -0.103 1.816 1.236 -0.079 1.834 -1.337 0.648 -0.356 0.029
C5 1.533 0.505 0.565 1.503 0.507 0.595 -2.584 0.238 1.743 0.065
C6 0.550 1.276 -0.049 0.542 1.262 -0.059 -0.684 -0.232 0.057 0.004
C7 0.780 1.906 -1.366 0.810 1.884 -1.382 0.758 -0.667 -0.447 0.022
O8 1.938 1.406 -2.116 1.948 1.408 -2.109 -0.086 0.572 0.465 0.002
C9 0.641 1.167 -2.619 0.642 1.135 -2.631 -0.301 -0.212 -0.916 0.009
C10 0.205 -0.254 -2.639 0.200 -0.295 -2.607 -0.843 -0.755 1.465 0.041
C11 -1.326 -0.399 -2.551 -1.310 -0.415 -2.550 2.047 -1.953 0.036 0.032
C12 -1.862 -1.797 -2.306 -1.860 -1.797 -2.324 -0.269 -0.282 -0.325 0.003
O13 -2.028 0.540 -2.672 -2.027 0.554 -2.664 -1.790 2.154 -0.199 0.013
C14 -0.744 1.426 0.537 -0.711 1.429 0.541 2.156 -0.371 0.035 0.035
C15 -0.993 0.879 1.763 -0.989 0.851 1.766 0.166 -0.767 0.398 0.012
H16 0.882 -2.038 3.716 0.885 -2.072 3.717 0.000 -0.166 0.068 0.003
H17 1.488 -0.626 4.516 1.472 -0.605 4.540 0.815 0.907 0.319 0.007
H18 0.116 -1.524 5.263 0.115 -1.527 5.224 0.549 0.473 -0.965 0.018
H19 2.037 -0.670 2.308 2.007 -0.657 2.321 0.106 -0.140 0.088 -0.002
H20 2.462 0.383 0.149 2.470 0.372 0.132 1.990 -0.155 -1.136 0.018
H21 0.655 2.966 -1.433 0.678 2.960 -1.433 0.010 0.524 0.036 -0.001
H22 0.397 1.708 -3.536 0.395 1.698 -3.523 0.043 0.137 0.314 0.001
H23 0.612 -0.777 -1.756 0.628 -0.807 -1.745 -0.037 0.185 -0.254 -0.004
H24 0.544 -0.823 -3.481 0.554 -0.828 -3.493 0.312 -0.084 -0.675 0.006
H25 -1.635 -2.090 -1.270 -1.629 -2.104 -1.303 -0.010 0.019 -0.331 0.005
H26 -1.380 -2.522 -3.000 -1.387 -2.515 -2.993 -0.334 0.452 0.560 0.005
H27 -2.962 -1.795 -2.453 -2.935 -1.797 -2.468 0.747 -0.036 0.087 0.009
H28 -1.469 2.003 0.041 -1.475 2.004 0.034 -0.815 0.601 -0.561 0.005
H29 -1.953 0.999 2.247 -1.954 0.969 2.237 0.082 -0.055 0.055 0.001

Sum of the work: 0.377 eV. Energy above the relaxed shape: 0.377 eV

CC(=O)Nc1cc(OC(C)=O)on1

atom x y z x0 y0 z0 Fx Fy Fz work
C1 -0.612 2.241 3.581 -0.659 2.355 3.663 -1.226 3.470 3.831 0.384
C2 -0.491 1.330 2.495 -0.397 1.386 2.538 2.131 1.318 1.481 0.169
O3 -0.098 0.252 2.762 -0.091 0.230 2.729 0.495 -4.572 -0.203 0.055
N4 -0.504 1.851 1.282 -0.518 1.929 1.282 -0.114 -2.278 0.046 -0.088
C5 -0.300 1.096 0.177 -0.317 1.255 0.089 -0.055 4.389 -3.739 0.514
C6 0.047 -0.182 -0.144 0.030 -0.107 -0.127 -0.357 -0.681 -1.253 -0.033
C7 0.031 -0.150 -1.553 0.067 -0.156 -1.483 0.280 -1.762 1.795 0.073
O8 0.199 -1.070 -2.527 0.318 -1.090 -2.420 0.872 -2.078 1.577 0.157
C9 0.581 -2.475 -2.075 0.626 -2.378 -2.036 -2.869 3.846 9.362 0.305
C10 0.913 -3.154 -3.189 0.866 -3.208 -3.255 -2.422 -5.466 -5.145 0.374
O11 0.468 -2.816 -0.828 0.683 -2.729 -0.898 0.812 1.588 -6.834 0.396
O12 -0.211 1.009 -2.027 -0.217 1.019 -2.045 -0.284 2.500 0.166 0.012
N13 -0.401 1.955 -0.909 -0.466 1.939 -1.020 0.066 -2.974 0.084 0.017
H14 0.251 2.575 4.264 0.293 2.622 4.117 -0.395 -0.813 -1.962 0.117
H15 -1.117 3.150 3.265 -1.164 3.262 3.340 -0.025 0.360 0.187 0.028
H16 -1.227 1.831 4.389 -1.259 1.850 4.415 -0.331 -0.278 -0.480 -0.004
H17 -0.702 2.779 1.148 -0.774 2.896 1.188 -0.609 2.330 -0.480 0.149
H18 0.125 -0.930 0.586 0.209 -0.877 0.591 0.278 -1.028 0.156 -0.015
H19 1.527 -2.699 -3.904 1.687 -2.783 -3.829 1.857 0.505 -0.266 0.117
H20 1.001 -4.264 -2.969 1.102 -4.221 -2.953 0.687 1.516 -0.416 0.064
H21 -0.008 -3.158 -3.971 -0.020 -3.195 -3.885 1.209 0.108 2.093 0.081

Sum of the work: 2.871 eV. Energy above the relaxed shape: 2.932 eV